## Bond dissociation enthalpy by substituent, computed (gas phase, 298.15 K, from a machine-learned potential, ±0.4 kcal/mol)

substituent                molecule                    product                              bond dissociation enthalpy (kcal/mol)
formyl                     O=CCCCO                     O=CC[CH]CO + [H]                     98.6
isopropyl                  CC(C)CCCO                   CC(C)C[CH]CO + [H]                   98.8
mercapto                   OCCCS                       OC[CH]CS + [H]                       97.5
hydroxymethyl              OCCCCO                      OC[CH]CCO + [H]                      98.8
chloro                     OCCCCl                      OC[CH]CCl + [H]                      99.6
amino                      NCCCO                       NC[CH]CO + [H]                       101.0
methylsulfinyl             CS(=O)CCCO                  CS(=O)C[CH]CO + [H]                  96.5
cyano                      N#CCCCO                     N#CC[CH]CO + [H]                     101.7
acetoxy                    CC(=O)OCCCO                 CC(=O)OC[CH]CO + [H]                 100.8
methylsulfonyl             CS(=O)(=O)CCCO              CS(=O)(=O)C[CH]CO + [H]              97.6
phenoxy                    OCCCOc1ccccc1               OC[CH]COc1ccccc1 + [H]               101.1
2-thienyl                  OCCCc1cccs1                 OC[CH]Cc1cccs1 + [H]                 100.4
acetamido                  CC(=O)NCCCO                 CC(=O)NC[CH]CO + [H]                 97.6
bromo                      OCCCBr                      OC[CH]CBr + [H]                      96.5
cyclopropyl                OCCCC1CC1                   OC[CH]CC1CC1 + [H]                   99.2
dimethylamino              CN(C)CCCO                   CN(C)C[CH]CO + [H]                   99.9
nitro                      O=[N+]([O-])CCCO            O=[N+]([O-])C[CH]CO + [H]            99.8
methyl                     CCCCO                       CC[CH]CO + [H]                       99.4
phenyl                     OCCCc1ccccc1                OC[CH]Cc1ccccc1 + [H]                99.5
benzyl                     OCCCCc1ccccc1               OC[CH]CCc1ccccc1 + [H]               99.7
methoxycarbonyl            COC(=O)CCCO                 COC(=O)C[CH]CO + [H]                 99.2
2-hydroxyethyl             OCCCCCO                     OC[CH]CCCO + [H]                     98.1
aminomethyl                NCCCCO                      NCC[CH]CO + [H]                      99.7
fluoro                     OCCCF                       OC[CH]CF + [H]                       100.9
carboxymethyl              O=C(O)CCCCO                 O=C(O)CC[CH]CO + [H]                 100.2
acetyl                     CC(=O)CCCO                  CC(=O)C[CH]CO + [H]                  99.1
carboxy                    O=C(O)CCCO                  O=C(O)C[CH]CO + [H]                  99.3
ethyl                      CCCCCO                      CCC[CH]CO + [H]                      99.4
hydroxy                    OCCCO                       OC[CH]CO + [H]                       101.0
4-(trifluoromethyl)phenyl  OCCCc1ccc(C(F)(F)F)cc1      OC[CH]Cc1ccc(C(F)(F)F)cc1 + [H]      99.9
tert-butyl                 CC(C)(C)CCCO                CC(C)(C)C[CH]CO + [H]                98.3
carbamoyl                  NC(=O)CCCO                  NC(=O)C[CH]CO + [H]                  98.6
methylthio                 CSCCCO                      CSC[CH]CO + [H]                      98.0
ethynyl                    C#CCCCO                     C#CC[CH]CO + [H]                     100.8
trifluoromethyl            OCCCC(F)(F)F                OC[CH]CC(F)(F)F + [H]                100.6
propargyl                  C#CCCCCO                    C#CCC[CH]CO + [H]                    99.9
vinyl                      C=CCCCO                     C=CC[CH]CO + [H]                     99.8
4-nitrophenyl              O=[N+]([O-])c1ccc(CCCO)cc1  O=[N+]([O-])c1ccc(C[CH]CO)cc1 + [H]  100.0
H                          CCCO                        C[CH]CO + [H]                        99.0
propynyl                   CC#CCCCO                    CC#CC[CH]CO + [H]                    100.6

substituent  molecule                          product                                 bond dissociation enthalpy (kcal/mol)
aminomethyl  [N-]=[N+]=NC(=O)CC(=O)NCCN        [N-]=[N+]=NC(=O)C[C]=O + [NH]CCN        99.3
phenyl       [N-]=[N+]=NC(=O)CC(=O)NCc1ccccc1  [N-]=[N+]=NC(=O)C[C]=O + [NH]Cc1ccccc1  100.3
isopropyl    CC(C)CNC(=O)CC(=O)N=[N+]=[N-]     CC(C)C[NH] + [N-]=[N+]=NC(=O)C[C]=O     100.2
vinyl        C=CCNC(=O)CC(=O)N=[N+]=[N-]       C=CC[NH] + [N-]=[N+]=NC(=O)C[C]=O       99.8
H            CNC(=O)CC(=O)N=[N+]=[N-]          C[NH] + [N-]=[N+]=NC(=O)C[C]=O          99.8
bromo        [N-]=[N+]=NC(=O)CC(=O)NCBr        [N-]=[N+]=NC(=O)C[C]=O + [NH]CBr        99.4
formyl       [N-]=[N+]=NC(=O)CC(=O)NCC=O       [N-]=[N+]=NC(=O)C[C]=O + [NH]CC=O       99.8

substituent    molecule         product                  bond dissociation enthalpy (kcal/mol)
hydroxymethyl  N#CCC(N)CO       N#CC[C](N)CO + [H]       93.0
H              N#CCCN           N#CC[CH]N + [H]          92.3
methyl         CC(N)CC#N        C[C](N)CC#N + [H]        91.7
cyano          N#CCC(N)C#N      N#CC[C](N)C#N + [H]      82.9
fluoromethyl   N#CCC(N)CF       N#CC[C](N)CF + [H]       90.8
methoxymethyl  COCC(N)CC#N      COC[C](N)CC#N + [H]      92.7
2-furyl        N#CCC(N)c1ccco1  N#CC[C](N)c1ccco1 + [H]  80.3
2-thienyl      N#CCC(N)c1cccs1  N#CC[C](N)c1cccs1 + [H]  80.3